Computed positions (Å), relaxed molecules. Atoms in the order of the SMILES, hydrogens last

N#C[C@@](O)(CF)B(O)O:

atom x y z
N1 -2.052 2.016 0.317
C2 -1.175 1.261 0.304
C3 -0.059 0.301 0.333
O4 1.060 0.855 1.014
C5 -0.563 -0.971 1.005
F6 0.417 -1.937 0.910
B7 0.443 -0.033 -1.160
O8 1.701 0.266 -1.533
O9 -0.449 -0.620 -1.986
H10 0.799 1.134 1.896
H11 -0.769 -0.799 2.062
H12 -1.459 -1.330 0.500
H13 2.194 0.662 -0.807
H14 -0.089 -0.804 -2.856

Clc1ccc(-c2ccco2)o1:

atom x y z
Cl1 -3.808 -1.081 1.713
C2 -2.688 -0.273 0.733
C3 -2.833 0.706 -0.190
C4 -1.511 0.970 -0.674
C5 -0.682 0.128 0.000
C6 0.737 -0.092 -0.036
C7 1.568 -0.930 0.642
C8 2.883 -0.666 0.144
C9 2.744 0.304 -0.793
O10 1.440 0.670 -0.918
O11 -1.394 -0.647 0.872
H12 -3.755 1.174 -0.481
H13 -1.212 1.686 -1.417
H14 1.273 -1.637 1.396
H15 3.801 -1.136 0.441
H16 3.436 0.820 -1.431

Cl[C@@H](CCc1ccccc1)Cc1ccccc1:

atom x y z
Cl1 -2.015 -1.996 -2.068
C2 -0.652 -1.111 -1.286
C3 -0.171 -1.881 -0.072
C4 -1.216 -1.996 1.041
C5 -1.687 -0.647 1.515
C6 -2.953 -0.172 1.175
C7 -3.369 1.096 1.572
C8 -2.520 1.908 2.313
C9 -1.253 1.445 2.657
C10 -0.842 0.178 2.260
C11 0.436 -0.878 -2.329
C12 1.536 -0.004 -1.785
C13 2.790 -0.529 -1.481
C14 3.789 0.277 -0.943
C15 3.541 1.623 -0.700
C16 2.292 2.158 -1.001
C17 1.299 1.350 -1.541
H18 -1.080 -0.158 -0.979
H19 0.706 -1.355 0.313
H20 0.154 -2.875 -0.386
H21 -2.065 -2.577 0.684
H22 -0.774 -2.546 1.874
H23 -3.612 -0.799 0.589
H24 -4.355 1.447 1.300
H25 -2.841 2.893 2.621
H26 -0.586 2.070 3.235
H27 0.145 -0.174 2.529
H28 -0.018 -0.411 -3.203
H29 0.839 -1.843 -2.645
H30 2.985 -1.578 -1.664
H31 4.757 -0.146 -0.717
H32 4.316 2.252 -0.284
H33 2.093 3.206 -0.819
H34 0.331 1.774 -1.776

C#CC[C@@H]1O[C@@H]1C=O:

atom x y z
C1 -0.957 2.574 -0.705
C2 -0.266 1.827 -0.061
C3 0.543 0.886 0.709
C4 -0.223 -0.384 0.994
O5 0.542 -1.543 1.277
C6 -0.252 -1.538 0.081
C7 0.510 -1.529 -1.198
O8 0.040 -1.937 -2.230
H9 -1.558 3.238 -1.275
H10 0.833 1.337 1.659
H11 1.462 0.653 0.174
H12 -1.095 -0.258 1.627
H13 -1.119 -2.186 0.090
H14 1.539 -1.139 -1.141

CN(C)[C@@H]1CC[C@@H](S)C1=O:

atom x y z
C1 2.092 -0.593 -0.427
N2 0.811 -1.103 -0.890
C3 0.666 -2.511 -0.547
C4 -0.319 -0.302 -0.469
C5 -0.489 1.036 -1.191
C6 -1.435 1.823 -0.277
C7 -0.904 1.514 1.123
S8 -2.121 1.732 2.437
C9 -0.391 0.082 1.016
O10 -0.069 -0.613 1.948
H11 2.215 0.447 -0.722
H12 2.213 -0.668 0.662
H13 2.887 -1.168 -0.899
H14 1.469 -3.072 -1.025
H15 -0.283 -2.881 -0.934
H16 0.702 -2.696 0.532
H17 -1.226 -0.892 -0.651
H18 -0.874 0.906 -2.198
H19 0.471 1.547 -1.264
H20 -1.458 2.887 -0.493
H21 -2.452 1.436 -0.369
H22 -0.028 2.138 1.327
H23 -1.476 0.952 3.315

C=C(C)CN(C=O)CC(=C)C:

atom x y z
C1 1.291 2.364 0.173
C2 0.201 1.837 0.734
C3 -0.163 2.046 2.172
C4 -0.743 0.984 -0.071
N5 -0.804 -0.379 0.436
C6 -1.914 -0.821 1.075
O7 -2.916 -0.164 1.284
C8 0.362 -1.224 0.258
C9 0.666 -1.484 -1.194
C10 1.859 -1.176 -1.704
C11 -0.436 -2.099 -2.001
H12 1.967 2.992 0.737
H13 1.525 2.185 -0.868
H14 -1.142 2.521 2.251
H15 -0.240 1.092 2.694
H16 0.573 2.663 2.680
H17 -0.429 0.959 -1.115
H18 -1.757 1.376 -0.011
H19 -1.818 -1.869 1.397
H20 0.156 -2.169 0.766
H21 1.227 -0.763 0.740
H22 2.624 -0.716 -1.092
H23 2.099 -1.380 -2.738
H24 -1.313 -1.449 -2.015
H25 -0.121 -2.278 -3.026
H26 -0.753 -3.048 -1.562